Molecules relaxed and distorted, calculated positions (Å). Atoms in the order of the SMILES, hydrogens last

**C=C(C)/C=C/C=C\C=C/C(F)(F)F**

Relaxed:
Positions:
C1 2.151 3.901 0.164
C2 1.771 2.643 0.441
C3 2.462 1.827 1.494
C4 0.663 2.049 -0.291
C5 0.203 0.793 -0.118
C6 -0.901 0.268 -0.889
C7 -1.416 -0.981 -0.822
C8 -0.929 -2.023 0.057
C9 -1.408 -3.274 0.134
C10 -2.541 -3.788 -0.695
F11 -2.286 -3.731 -2.011
F12 -2.796 -5.067 -0.399
F13 -3.678 -3.104 -0.499
H14 1.647 4.481 -0.597
H15 2.971 4.369 0.690
H16 1.764 1.539 2.281
H17 2.874 0.911 1.071
H18 3.274 2.391 1.945
H19 0.185 2.680 -1.034
H20 0.675 0.156 0.618
H21 -1.349 0.956 -1.596
H22 -2.246 -1.223 -1.471
H23 -0.105 -1.781 0.713
H24 -0.985 -3.995 0.817

8.768 eV higher:
Positions:
C1 2.137 4.019 0.075
C2 1.880 2.623 0.395
C3 2.583 1.942 1.529
C4 0.584 1.857 -0.277
C5 0.182 0.874 -0.012
C6 -0.879 0.207 -0.897
C7 -1.541 -0.995 -0.863
C8 -0.974 -1.909 0.132
C9 -1.403 -3.317 0.191
C10 -2.504 -3.771 -0.759
F11 -2.278 -3.759 -1.924
F12 -2.724 -5.107 -0.356
F13 -3.769 -3.226 -0.570
H14 1.775 4.485 -0.722
H15 2.956 4.401 0.576
H16 1.809 1.501 2.274
H17 2.994 0.840 0.974
H18 3.193 2.312 1.967
H19 0.150 2.626 -1.160
H20 0.780 0.165 0.491
H21 -1.341 1.005 -1.638
H22 -2.221 -1.245 -1.552
H23 -0.152 -1.771 0.673
H24 -0.986 -4.059 0.791

**CC(C)CSSCCO**

0.365 eV higher:
Positions:
C1 0.542 -1.018 2.823
C2 -0.109 0.124 2.029
C3 0.931 1.234 1.736
C4 -0.656 -0.401 0.699
S5 -1.613 0.873 -0.159
S6 -2.205 -0.033 -1.893
C7 -0.923 0.483 -3.080
C8 0.493 0.012 -2.680
O9 0.535 -1.381 -2.607
H10 0.867 -0.671 3.773
H11 1.348 -1.433 2.278
H12 -0.250 -1.755 3.010
H13 -0.891 0.544 2.536
H14 1.775 0.819 1.237
H15 0.524 2.080 1.196
H16 1.322 1.625 2.743
H17 0.181 -0.711 0.047
H18 -1.283 -1.255 0.863
H19 -1.198 0.101 -4.024
H20 -0.898 1.589 -3.152
H21 1.188 0.276 -3.442
H22 0.803 0.465 -1.769
H23 -0.251 -1.683 -2.117

Relaxed:
Positions:
C1 0.487 -0.996 2.815
C2 -0.106 0.150 2.002
C3 0.936 1.237 1.769
C4 -0.647 -0.400 0.686
S5 -1.639 0.875 -0.159
S6 -2.189 -0.035 -1.893
C7 -0.908 0.510 -3.063
C8 0.474 0.006 -2.701
O9 0.528 -1.404 -2.614
H10 0.875 -0.633 3.766
H11 1.312 -1.461 2.272
H12 -0.258 -1.765 3.021
H13 -0.943 0.575 2.565
H14 1.784 0.831 1.213
H15 0.531 2.073 1.201
H16 1.311 1.620 2.718
H17 0.177 -0.706 0.039
H18 -1.295 -1.258 0.861
H19 -1.228 0.100 -4.023
H20 -0.923 1.597 -3.115
H21 1.181 0.296 -3.477
H22 0.794 0.474 -1.764
H23 -0.251 -1.685 -2.123